Computed electron affinities of radicals (isolated molecules, 298.15 K, from a machine-learned potential, ±2 kJ/mol):

| radical | anion | electron affinity (kJ/mol) |
| --- | --- | --- |
| COC(=O)C1=CC=C(N(C)C)[N]1 | COC(=O)c1ccc(N(C)C)[n-]1 | 199.6 |
| N#C[C]1CCN(Br)CC1 | N#C[C-]1CCN(Br)CC1 | 158.5 |
| C=CCC1[N]C(=O)C1C1CCC1 | C=CCC1[N-]C(=O)C1C1CCC1 | 284.4 |
| C=CCC1NC(=O)[C]1C1CCC1 | C=CCC1NC(=O)[C-]1C1CCC1 | 166.6 |
| [CH2]C(=O)C1CCC(Br)C1 | [CH2-]C(=O)C1CCC(Br)C1 | 211.4 |
| CC(=O)[C]1CCC(Br)C1 | CC(=O)[C-]1CCC(Br)C1 | 161.3 |
| [CH2]C(=O)Nc1nc(S(C)(=O)=O)cs1 | [CH2-]C(=O)Nc1nc(S(C)(=O)=O)cs1 | 260.2 |
| CC(=O)[N]c1nc(S(C)(=O)=O)cs1 | CC(=O)[N-]c1nc(S(C)(=O)=O)cs1 | 352.8 |
| [CH2]S(=O)(=O)c1csc(NC(C)=O)n1 | [CH2-]S(=O)(=O)c1csc(NC(C)=O)n1 | 236.1 |
| C1=Cc2ncncc2[N]1 | c1ncc2[n-]ccc2n1 | 305.6 |